# Conformers (computed, gas phase, atoms numbered as in the SMILES, hydrogens last, ±0.004 eV)

## CS(=O)(=O)[C@H]1CCCN[C@H]1C(=O)[C@@H]1C[C@@H](OC(F)(F)F)CS1

conformer	shape	ΔE (eV)
1	C1-S2-C5-C6 -31°; N9-C10-C11-O12 105°; C10-C11-C13-C14 -105°; C14-C15-O16-C17 -105°; C15-O16-C17-F18 55°; S2 on C5 equatorial; C11 on C10 axial	0.000
2	C1-S2-C5-C6 51°; N9-C10-C11-O12 13°; C10-C11-C13-C14 -165°; C14-C15-O16-C17 -102°; C15-O16-C17-F18 176°; S2 on C5 axial; C11 on C10 equatorial	0.050
3	C1-S2-C5-C6 137°; N9-C10-C11-O12 114°; C10-C11-C13-C14 32°; C14-C15-O16-C17 -144°; C15-O16-C17-F18 -57°; S2 on C5 axial; C11 on C10 equatorial; hydrogen bond N9-H···O4 2.10 Å	0.069
4	C1-S2-C5-C6 161°; N9-C10-C11-O12 22°; C10-C11-C13-C14 -171°; C14-C15-O16-C17 -147°; C15-O16-C17-F18 -177°; S2 on C5 axial; C11 on C10 equatorial	0.090

## CS(=O)(=O)[C@H]1CCCN[C@@H]2[C@H]1CC[C@H]2NO

conformer	shape	ΔE (eV)
1	C1-S2-C5-C6 72°; C13-C14-N15-O16 -60°; C14-N15-O16-H36 -127°	0.000
2	C1-S2-C5-C6 -53°; C13-C14-N15-O16 -172°; C14-N15-O16-H36 -131°	0.006
3	C1-S2-C5-C6 -51°; C13-C14-N15-O16 -167°; C14-N15-O16-H36 -129°	0.020
4	C1-S2-C5-C6 71°; C13-C14-N15-O16 -167°; C14-N15-O16-H36 -129°	0.028
5	C1-S2-C5-C6 180°; C13-C14-N15-O16 -167°; C14-N15-O16-H36 -128°	0.029

## CS(=O)(=O)[C@H]1CCCN[C@@H]2[C@H]1CC[C@@H]2NO

conformer	shape	ΔE (eV)
1	C1-S2-C5-C6 -51°; C13-C14-N15-O16 164°; C14-N15-O16-H36 128°	0.000
2	C1-S2-C5-C6 -52°; C13-C14-N15-O16 -167°; C14-N15-O16-H36 -125°	0.022
3	C1-S2-C5-C6 70°; C13-C14-N15-O16 180°; C14-N15-O16-H36 -127°	0.047
4	C1-S2-C5-C6 72°; C13-C14-N15-O16 171°; C14-N15-O16-H36 80°; hydrogen bond O16-H···N9 2.05 Å	0.051
5	C1-S2-C5-C6 178°; C13-C14-N15-O16 179°; C14-N15-O16-H36 -128°	0.066